Deprotonation enthalpies of NCCC(=O)CN (computed, isolated molecules, 298.15 K, ±1.8 kJ/mol):

{"ion_formed": "NC[CH-]C(=O)CN", "atom": "C", "deprotonation_enthalpy_kj_per_mol": 1508}
{"ion_formed": "N[CH-]C(=O)CCN", "atom": "C", "deprotonation_enthalpy_kj_per_mol": 1509}
{"ion_formed": "[NH-]CC(=O)CCN", "atom": "N", "deprotonation_enthalpy_kj_per_mol": 1596}
{"ion_formed": "[NH-]CCC(=O)CN", "atom": "N", "deprotonation_enthalpy_kj_per_mol": 1610}